**Conformers of CC(C)(C)CSSCC1CC1, calculated (gas phase, atoms numbered as in the SMILES, hydrogens last, ±0.004 eV)**

| conformer | shape | ΔE (eV) |
| --- | --- | --- |
| 1 | C1-C2-C5-S6 180°; C2-C5-S6-S7 -179°; C5-S6-S7-C8 -92°; S6-S7-C8-C9 70°; S7-C8-C9-C10 -93° | 0.000 |
| 2 | C1-C2-C5-S6 178°; C2-C5-S6-S7 175°; C5-S6-S7-C8 -93°; S6-S7-C8-C9 58°; S7-C8-C9-C10 147° | 0.019 |
| 3 | C1-C2-C5-S6 -180°; C2-C5-S6-S7 94°; C5-S6-S7-C8 88°; S6-S7-C8-C9 -178°; S7-C8-C9-C10 -80° | 0.023 |
| 4 | C1-C2-C5-S6 180°; C2-C5-S6-S7 -93°; C5-S6-S7-C8 -88°; S6-S7-C8-C9 -176°; S7-C8-C9-C10 -78° | 0.023 |
| 5 | C1-C2-C5-S6 -179°; C2-C5-S6-S7 -180°; C5-S6-S7-C8 86°; S6-S7-C8-C9 70°; S7-C8-C9-C10 83° | 0.034 |